Calculated bond lengths and angles (isolated molecules, atoms numbered as in the SMILES, hydrogens last):

O=C(CCO)OC[SiH3]

bond: length (Å)
O1=C2: 1.208
C2-C3: 1.503
C3-C4: 1.519
C4-O5: 1.411
C2-O6: 1.342
O6-C7: 1.444
C7-Si8: 1.881

angle: value (degrees)
O1-C2-C3: 125.0
O1-C2-O6: 123.2
C3-C2-O6: 111.8
C2-C3-C4: 111.6
C3-C4-O5: 112.2
C2-O6-C7: 115.2
O6-C7-Si8: 107.3

O=C(CCO)OCc1ccc(C(F)(F)F)cc1

bond: length (Å)
O1=C2: 1.209
C2-C3: 1.503
C3-C4: 1.518
C4-O5: 1.412
C2-O6: 1.340
O6-C7: 1.445
C7-C8: 1.501
C8:C9: 1.394
C9:C10: 1.388
C10:C11: 1.391
C11-C12: 1.500
C12-F13: 1.341
C12-F14: 1.337
C12-F15: 1.337
C11:C16: 1.390
C16:C17: 1.388
C17:C8: 1.394

angle: value (degrees)
O1-C2-C3: 124.8
O1-C2-O6: 123.5
C3-C2-O6: 111.7
C2-C3-C4: 111.6
C3-C4-O5: 112.1
C2-O6-C7: 115.7
O6-C7-C8: 111.1
C7-C8-C9: 120.8
C7-C8-C17: 119.8
C9-C8-C17: 119.4
C8-C9-C10: 120.3
C9-C10-C11: 119.7
C10-C11-C12: 119.3
C10-C11-C16: 120.6

O=C(CCO)OCc1ccc([N+](=O)[O-])cc1

bond: length (Å)
O1=C2: 1.209
C2-C3: 1.503
C3-C4: 1.518
C4-O5: 1.412
C2-O6: 1.342
O6-C7: 1.443
C7-C8: 1.501
C8:C9: 1.395
C9:C10: 1.387
C10:C11: 1.387
C11-N12: 1.470
N12=O13: 1.222
N12-O14: 1.222
C11:C15: 1.385
C15:C16: 1.389
C16:C8: 1.394

angle: value (degrees)
O1-C2-C3: 124.9
O1-C2-O6: 123.4
C3-C2-O6: 111.7
C2-C3-C4: 111.5
C3-C4-O5: 112.1
C2-O6-C7: 115.6
O6-C7-C8: 111.0
C7-C8-C9: 119.6
C7-C8-C16: 120.8
C9-C8-C16: 119.6
C8-C9-C10: 120.7
C9-C10-C11: 118.2
C10-C11-N12: 118.7
C10-C11-C15: 122.5

O=C(CCO)OCc1ccccc1

bond: length (Å)
O1=C2: 1.210
C2-C3: 1.504
C3-C4: 1.518
C4-O5: 1.413
C2-O6: 1.338
O6-C7: 1.448
C7-C8: 1.499
C8:C9: 1.395
C9:C10: 1.389
C10:C11: 1.391
C11:C12: 1.390
C12:C13: 1.391
C13:C8: 1.394

angle: value (degrees)
O1-C2-C3: 124.6
O1-C2-O6: 123.8
C3-C2-O6: 111.6
C2-C3-C4: 111.6
C3-C4-O5: 112.1
C2-O6-C7: 115.9
O6-C7-C8: 111.2
C7-C8-C9: 119.9
C7-C8-C13: 120.8
C9-C8-C13: 119.3
C8-C9-C10: 120.5
C9-C10-C11: 119.9
C10-C11-C12: 119.9
C11-C12-C13: 120.1

O=C(CCl)OCCO

bond: length (Å)
O1=C2: 1.202
C2-C3: 1.509
C3-Cl4: 1.781
C2-O5: 1.337
O5-C6: 1.443
C6-C7: 1.511
C7-O8: 1.413

angle: value (degrees)
O1-C2-C3: 123.9
O1-C2-O5: 125.3
C3-C2-O5: 110.8
C2-C3-Cl4: 109.4
C2-O5-C6: 115.9
O5-C6-C7: 109.1
C6-C7-O8: 111.7

O=C(CF)OCC(F)(F)F

bond: length (Å)
O1=C2: 1.195
C2-C3: 1.510
C3-F4: 1.364
C2-O5: 1.349
O5-C6: 1.420
C6-C7: 1.508
C7-F8: 1.332
C7-F9: 1.332
C7-F10: 1.336

angle: value (degrees)
O1-C2-C3: 126.6
O1-C2-O5: 124.4
C3-C2-O5: 109.0
C2-C3-F4: 110.0
C2-O5-C6: 113.9
O5-C6-C7: 106.7
C6-C7-F8: 111.9
C6-C7-F9: 111.9
C6-C7-F10: 109.1
F8-C7-F9: 107.8
F8-C7-F10: 108.0
F9-C7-F10: 108.0